Tautomers (computed, gas phase, 298.15 K, ±1.4 to 3 kJ/mol):

tautomer A: tautomer B, ΔH (A to B) (kJ/mol), ΔG (A to B) (kJ/mol), B at equilibrium (%)
CCc1cccc(N=C(O)CCl)c1: CCc1cccc(NC(=O)CCl)c1, -54, -56, >99
CCc1cccc(NC(O)=CCl)c1: CCc1cccc(NC(=O)CCl)c1, -96, -96, >99
COC(=O)N=C(N)S: COC(=O)NC(N)=S, -53, -51, >99
COC(O)=NC(N)=S: COC(=O)NC(N)=S, -51, -53, >99
COC(=O)NC(=N)S: COC(=O)NC(N)=S, -63, -60, >99
COC(O)=NC(=N)S: COC(=O)NC(N)=S, -92, -94, >99
O=[N+]([O-])OOC(O)=CF: O=C(CF)OO[N+](=O)[O-], -91, -91, >99
O=C(O)c1cccc(C=CC=CO)c1: O=CCC=Cc1cccc(C(=O)O)c1, -12, -13, >99
C=C(O)c1cccc2ccc(Cl)cc12: CC(=O)c1cccc2ccc(Cl)cc12, -47, -48, >99
O=NOC=C(O)O: O=NOCC(=O)O, -99, -97, >99
C=C(O)c1ccc(Cc2ccccc2)nn1: CC(=O)c1ccc(Cc2ccccc2)nn1, -35, -39, >99
COCC1CCCC1=O: COCC1CCC=C1O, 39, 42, <1
COCC1=C(O)CCC1: COCC1CCC=C1O, 3, 6, 8